**Tautomers (computed, gas phase, 298.15 K, from a machine-learned potential, ±1.2 kJ/mol)**

tautomer A: tautomer B, ΔH (A to B) (kJ/mol), ΔG (A to B) (kJ/mol), B at equilibrium (%)
OB(O)C=CS: OB(O)CC=S, 3.1, 4.8, 13
OC=CBr: O=CCBr, -22.1, -25.0, >99
OC=CC(F)(F)F: O=CCC(F)(F)F, -27.9, -31.3, >99
OC=CC(F)F: O=CCC(F)F, -30.5, -31.4, >99